Dissociation curves (calculated, gas phase, molecules kept rigid in the shapes that they have in contact, zero with the same shapes far apart, from a machine-learned potential, ±0.4 kJ/mol)

CC[C@@H]1C=CC1 and bromomethane, CBr, C···Br:

{"distance_angstrom": 3.38, "energy_kj_per_mol": -6}
{"distance_angstrom": 3.58, "energy_kj_per_mol": -10}
{"distance_angstrom": 3.78, "energy_kj_per_mol": -11}
{"distance_angstrom": 3.98, "energy_kj_per_mol": -11}
{"distance_angstrom": 4.18, "energy_kj_per_mol": -9}
{"distance_angstrom": 4.48, "energy_kj_per_mol": -7}
{"distance_angstrom": 4.78, "energy_kj_per_mol": -5}
{"distance_angstrom": 5.28, "energy_kj_per_mol": -3}
{"distance_angstrom": 5.78, "energy_kj_per_mol": -2}
{"distance_angstrom": 6.78, "energy_kj_per_mol": -1}
{"distance_angstrom": 7.78, "energy_kj_per_mol": 0}
{"distance_angstrom": 9.78, "energy_kj_per_mol": 0}

BC[SiH3] and acetylene, C#C, B···C:

{"distance_angstrom": 2.38, "energy_kj_per_mol": -7}
{"distance_angstrom": 2.58, "energy_kj_per_mol": -12}
{"distance_angstrom": 2.78, "energy_kj_per_mol": -13}
{"distance_angstrom": 2.98, "energy_kj_per_mol": -12}
{"distance_angstrom": 3.18, "energy_kj_per_mol": -11}
{"distance_angstrom": 3.48, "energy_kj_per_mol": -8}
{"distance_angstrom": 3.78, "energy_kj_per_mol": -6}
{"distance_angstrom": 4.28, "energy_kj_per_mol": -3}
{"distance_angstrom": 4.78, "energy_kj_per_mol": -2}
{"distance_angstrom": 5.78, "energy_kj_per_mol": -1}
{"distance_angstrom": 6.78, "energy_kj_per_mol": 0}
{"distance_angstrom": 8.78, "energy_kj_per_mol": 0}

N/C=C/CO and 2-pyridone, O=c1cccc[nH]1, H···O:

{"distance_angstrom": 1.51, "energy_kj_per_mol": -31}
{"distance_angstrom": 1.71, "energy_kj_per_mol": -49}
{"distance_angstrom": 1.91, "energy_kj_per_mol": -53}
{"distance_angstrom": 2.11, "energy_kj_per_mol": -51}
{"distance_angstrom": 2.31, "energy_kj_per_mol": -46}
{"distance_angstrom": 2.61, "energy_kj_per_mol": -37}
{"distance_angstrom": 2.91, "energy_kj_per_mol": -28}
{"distance_angstrom": 3.41, "energy_kj_per_mol": -17}
{"distance_angstrom": 3.91, "energy_kj_per_mol": -10}
{"distance_angstrom": 4.91, "energy_kj_per_mol": -3}
{"distance_angstrom": 5.91, "energy_kj_per_mol": -1}
{"distance_angstrom": 7.91, "energy_kj_per_mol": 0}

[O-][N+]#CCCl and dimethyl sulfide, CSC, C···S:

{"distance_angstrom": 3.13, "energy_kj_per_mol": -14}
{"distance_angstrom": 3.33, "energy_kj_per_mol": -24}
{"distance_angstrom": 3.53, "energy_kj_per_mol": -26}
{"distance_angstrom": 3.73, "energy_kj_per_mol": -25}
{"distance_angstrom": 3.93, "energy_kj_per_mol": -22}
{"distance_angstrom": 4.23, "energy_kj_per_mol": -17}
{"distance_angstrom": 4.53, "energy_kj_per_mol": -13}
{"distance_angstrom": 5.03, "energy_kj_per_mol": -8}
{"distance_angstrom": 5.53, "energy_kj_per_mol": -5}
{"distance_angstrom": 6.53, "energy_kj_per_mol": -3}
{"distance_angstrom": 7.53, "energy_kj_per_mol": -1}
{"distance_angstrom": 9.53, "energy_kj_per_mol": -1}

cyanide, [C-]#N and methyl formate, COC=O, N···H:

{"distance_angstrom": 1.85, "energy_kj_per_mol": -59}
{"distance_angstrom": 2.05, "energy_kj_per_mol": -71}
{"distance_angstrom": 2.25, "energy_kj_per_mol": -74}
{"distance_angstrom": 2.45, "energy_kj_per_mol": -72}
{"distance_angstrom": 2.65, "energy_kj_per_mol": -68}
{"distance_angstrom": 2.95, "energy_kj_per_mol": -59}
{"distance_angstrom": 3.25, "energy_kj_per_mol": -51}
{"distance_angstrom": 3.75, "energy_kj_per_mol": -39}
{"distance_angstrom": 4.25, "energy_kj_per_mol": -30}
{"distance_angstrom": 5.25, "energy_kj_per_mol": -19}
{"distance_angstrom": 6.25, "energy_kj_per_mol": -13}
{"distance_angstrom": 8.25, "energy_kj_per_mol": -6}

C[C@@H](O)C(F)F and acetone, CC(C)=O, H···O:

{"distance_angstrom": 1.46, "energy_kj_per_mol": -14}
{"distance_angstrom": 1.66, "energy_kj_per_mol": -33}
{"distance_angstrom": 1.86, "energy_kj_per_mol": -37}
{"distance_angstrom": 2.06, "energy_kj_per_mol": -34}
{"distance_angstrom": 2.26, "energy_kj_per_mol": -30}
{"distance_angstrom": 2.56, "energy_kj_per_mol": -23}
{"distance_angstrom": 2.86, "energy_kj_per_mol": -17}
{"distance_angstrom": 3.36, "energy_kj_per_mol": -11}
{"distance_angstrom": 3.86, "energy_kj_per_mol": -7}
{"distance_angstrom": 4.86, "energy_kj_per_mol": -3}
{"distance_angstrom": 5.86, "energy_kj_per_mol": -2}
{"distance_angstrom": 7.86, "energy_kj_per_mol": -1}